Reaction thermochemistry, calculated (isolated molecules, 298.15 K, machine-learned potential, ±0.03 eV)

| reaction | type | ΔH (eV) | ΔG (eV) |
| --- | --- | --- | --- |
| CS(=O)(=O)C(F)Cl + O ⇌ CS(=O)(=O)C(O)F + Cl | exchange of chlorine for hydroxyl | -0.313 | -0.275 |
| CS(=O)(=O)C(F)Cl + ClCl ⇌ CS(=O)(=O)C(F)(Cl)Cl + Cl | chlorination of a saturated carbon | -1.052 | -1.014 |
| CS(=O)(=O)C(F)Cl + ClCl ⇌ O=S(=O)(CCl)C(F)Cl + Cl | chlorination of a saturated carbon | -0.906 | -0.879 |
| NC(=O)c1cscc1S + ClCl ⇌ NC(=O)c1csc(Cl)c1S + Cl | chlorination of the aromatic ring | -1.099 | -1.077 |
| NC(=O)c1cscc1S + O[N+](=O)[O-] ⇌ NC(=O)c1csc([N+](=O)[O-])c1S + O | nitration of the aromatic ring with nitric acid | -1.082 | -1.011 |
| NC(=O)c1cscc1S + O[N+](=O)[O-] ⇌ NC(=O)c1c(S)csc1[N+](=O)[O-] + O | nitration of the aromatic ring with nitric acid | -0.942 | -0.882 |
| NC(=O)c1cscc1S + C ⇌ Cc1cscc1S + NC=O | exchange of groups with methane | 0.374 | 0.232 |
| NC(=O)c1cscc1S + O ⇌ N + O=C(O)c1cscc1S | hydrolysis of the C(=O)-N bond | 0.015 | 0.021 |
| NC(=O)c1cscc1S + ClCl ⇌ NC(=O)c1c(S)csc1Cl + Cl | chlorination of the aromatic ring | -1.048 | -1.031 |